# Conformers, calculated (gas phase, atoms numbered as in the SMILES, hydrogens last, ±0.4 kJ/mol)

## C=C/C=C(\C(=O)CC#N)c1ccncc1

conformer: shape | energy above the lowest (kJ/mol)
- 1: C1-C2-C3-C4 179°; C3-C4-C5-O6 -38°; C4-C5-C7-C8 -46°; C3-C4-C10-C11 -47° | 0.0
- 2: C1-C2-C3-C4 -179°; C3-C4-C5-O6 31°; C4-C5-C7-C8 -111°; C3-C4-C10-C11 -136° | 3.9
- 3: C1-C2-C3-C4 -178°; C3-C4-C5-O6 -110°; C4-C5-C7-C8 22°; C3-C4-C10-C11 -38° | 9.7

## C=C/C=C(/C(=O)CC(=O)O)P(C)C

- 1: C1-C2-C3-C4 178°; C3-C4-C5-O6 154°; C4-C5-C7-C8 -59°; C5-C7-C8-O9 -27°; C7-C8-O10-H20 177° | 0.0
- 2: C1-C2-C3-C4 179°; C3-C4-C5-O6 179°; C4-C5-C7-C8 -179°; C5-C7-C8-O9 -96°; C7-C8-O10-H20 -176° | 0.7
- 3: C1-C2-C3-C4 -175°; C3-C4-C5-O6 134°; C4-C5-C7-C8 -63°; C5-C7-C8-O9 -17°; C7-C8-O10-H20 177° | 4.3
- 4: C1-C2-C3-C4 -176°; C3-C4-C5-O6 145°; C4-C5-C7-C8 -154°; C5-C7-C8-O9 156°; C7-C8-O10-H20 8°; hydrogen bond O10-H···O6 1.73 Å | 7.0

## C=C/C=C(\C(=O)CC(=O)O)P(C)C

- 1: C1-C2-C3-C4 178°; C3-C4-C5-O6 101°; C4-C5-C7-C8 -154°; C5-C7-C8-O9 158°; C7-C8-O10-H20 7°; hydrogen bond O10-H···O6 1.75 Å | 0.0
- 2: C1-C2-C3-C4 178°; C3-C4-C5-O6 106°; C4-C5-C7-C8 -178°; C5-C7-C8-O9 -97°; C7-C8-O10-H20 -176° | 0.4
- 3: C1-C2-C3-C4 178°; C3-C4-C5-O6 -115°; C4-C5-C7-C8 19°; C5-C7-C8-O9 71°; C7-C8-O10-H20 178° | 3.8
- 4: C1-C2-C3-C4 -177°; C3-C4-C5-O6 120°; C4-C5-C7-C8 -13°; C5-C7-C8-O9 112°; C7-C8-O10-H20 178° | 4.3

## C=C/C=C(/C(=O)CC(C)=O)C(C)C

- 1: C1-C2-C3-C4 -178°; C3-C4-C5-O6 -163°; C4-C5-C7-C8 -86°; C5-C7-C8-C9 -72°; C3-C4-C11-C12 -130° | 0.0
- 2: C1-C2-C3-C4 -177°; C3-C4-C5-O6 -165°; C4-C5-C7-C8 -87°; C5-C7-C8-C9 -73°; C3-C4-C11-C12 65° | 4.0
- 3: C1-C2-C3-C4 -180°; C3-C4-C5-O6 -178°; C4-C5-C7-C8 -178°; C5-C7-C8-C9 -75°; C3-C4-C11-C12 -118° | 6.9
- 4: C1-C2-C3-C4 180°; C3-C4-C5-O6 -178°; C4-C5-C7-C8 178°; C5-C7-C8-C9 77°; C3-C4-C11-C12 65° | 10.4

## C=C/C=C(/C(=O)CC(C)=O)C1CCC1

- 1: C1-C2-C3-C4 -178°; C3-C4-C5-O6 -159°; C4-C5-C7-C8 -91°; C5-C7-C8-C9 -75°; C3-C4-C11-C12 -33° | 0.0
- 2: C1-C2-C3-C4 -179°; C3-C4-C5-O6 167°; C4-C5-C7-C8 -64°; C5-C7-C8-C9 -56°; C3-C4-C11-C12 28° | 2.7
- 3: C1-C2-C3-C4 -180°; C3-C4-C5-O6 -156°; C4-C5-C7-C8 67°; C5-C7-C8-C9 -169°; C3-C4-C11-C12 -138° | 8.3
- 4: C1-C2-C3-C4 179°; C3-C4-C5-O6 -27°; C4-C5-C7-C8 -138°; C5-C7-C8-C9 -81°; C3-C4-C11-C12 139° | 13.9

## C=C/C=C(/C(=O)CC(C)=O)[C@H]1CO1

- 1: C1-C2-C3-C4 179°; C3-C4-C5-O6 171°; C4-C5-C7-C8 84°; C5-C7-C8-C9 74°; C3-C4-C11-C12 -84° | 0.0
- 2: C1-C2-C3-C4 -180°; C3-C4-C5-O6 0°; C4-C5-C7-C8 -62°; C5-C7-C8-C9 170°; C3-C4-C11-C12 64° | 2.3
- 3: C1-C2-C3-C4 180°; C3-C4-C5-O6 -14°; C4-C5-C7-C8 -81°; C5-C7-C8-C9 -86°; C3-C4-C11-C12 57° | 3.4
- 4: C1-C2-C3-C4 -178°; C3-C4-C5-O6 7°; C4-C5-C7-C8 -98°; C5-C7-C8-C9 -74°; C3-C4-C11-C12 -104° | 5.4
- 5: C1-C2-C3-C4 -178°; C3-C4-C5-O6 -170°; C4-C5-C7-C8 74°; C5-C7-C8-C9 -175°; C3-C4-C11-C12 -97° | 6.4